## Geometry of CC(C)(C)/C=C\C[Si](C)(C)C, C10H22Si, calculated (gas phase, Å, at the energy minimum)

33
C10H22Si
C 3.6912 -0.0736 -0.6088
C 2.2000 -0.4003 -0.7040
C 1.5134 0.7307 -1.4743
C 2.0452 -1.7200 -1.4666
C 1.6584 -0.5290 0.7087
C 0.4098 -0.7793 1.1245
C -0.8457 -0.9548 0.3304
Si -2.1288 0.3869 0.6678
C -2.5423 0.3827 2.4907
C -3.6586 -0.0065 -0.3312
C -1.4733 2.0680 0.1886
H 3.8489 0.8660 -0.0772
H 4.2265 -0.8597 -0.0744
H 4.1283 0.0193 -1.6038
H 1.6079 1.6749 -0.9373
H 1.9763 0.8476 -2.4562
H 0.4534 0.5360 -1.6243
H 2.4812 -1.6300 -2.4635
H 0.9997 -2.0019 -1.5783
H 2.5553 -2.5275 -0.9415
H 2.4042 -0.4261 1.4911
H 0.2756 -0.8509 2.1999
H -1.3197 -1.9016 0.6134
H -0.6558 -1.0107 -0.7406
H -2.8779 -0.6011 2.8223
H -1.6773 0.6633 3.0930
H -3.3394 1.0962 2.7055
H -4.4440 0.7298 -0.1539
H -4.0581 -0.9882 -0.0722
H -3.4395 -0.0073 -1.4000
H -0.5370 2.2847 0.7044
H -1.2867 2.1357 -0.8836
H -2.1913 2.8467 0.4516

Rotational constants (GHz): 1.685, 0.450, 0.441